Isomers (calculated, isolated molecules, 298.15 K):

**C12H12O4S (±1.1 kJ/mol)**

isomer: relative enthalpy (kJ/mol)
C=C/C=C(\Oc1ccccc1)C(=O)S(C)(=O)=O: 0
C=C/C=C(/Oc1ccccc1)C(=O)S(C)(=O)=O: 17

**C14H16N4O4S2 (±1.4 kJ/mol)**

O=S(=O)(c1nnc(/C=N/O)o1)[C@H]1CC[C@@H]2Sc3cc[nH]c3C[C@@H]2C1: 0
O=S(=O)(c1nnc(/C=N/O)o1)[C@H]1CC[C@H]2Sc3cc[nH]c3C[C@@H]2C1: 9
O=S(=O)(c1nnc(/C=N\O)o1)[C@H]1CC[C@H]2Sc3cc[nH]c3C[C@H]2C1: 6
O=S(=O)(c1nnc(/C=N\O)o1)[C@H]1CC[C@H]2Sc3cc[nH]c3C[C@@H]2C1: 7

**C10H15NO4 (±1 kJ/mol)**

CC(=O)N[C@H]1C[C@@H](OC(C)=O)CCC1=O: 2
CC(=O)N[C@H]1C[C@H](OC(C)=O)CCC1=O: 0

**C13H13NO2 (±1.1 kJ/mol)**

CC(=O)O[C@@H]1C=C[C@H](c2ccncc2)C=C1: 0
CC(=O)O[C@@H]1C=C[C@@H](c2ccncc2)C=C1: 1

**C8H15N5O4 (±3 kJ/mol)**

N#CN1C[C@H](N)C[C@@H](O[C@](N)(CO)[N+](=O)[O-])C1: 196
CCO[C@](C)(OC(=O)O)n1nnnc1CNC: 0

**C15H27FN6 (±4 kJ/mol)**

C#CN1C[C@H]2C[C@H](C(C)(C)CF)CN[C@]2(NN)[C@@H]2NCN[C@@H]21: 4
CC(C)(C)[C@]12CN[C@H](/N=N/[C@H]3CN[C@]4(F)C[C@H]34)C[C@@H]1NCN2: 0

**C6H9F2NO3 (±2 kJ/mol)**

O=C(CC(F)F)O/N=C/CCO: 166
COCCC(=O)O/N=C/C(F)F: 233
COC(=O)CN(C=O)CC(F)F: 0

**C6H11NO2 (±0.8 kJ/mol)**

C1C[C@H]2NCO[C@H]2CO1: 0
C1C[C@H]2NCO[C@@H]2CO1: 15